Reaction enthalpies from bond strengths (computed, isolated molecules, 298.15 K, bond dissociation enthalpies in kJ/mol, machine-learned potential, ±2 kJ/mol):

C=C(C)C(O)C=CC(=O)F + hydrogen sulfide (S) -> C=C(C)S + O=C(F)C=CCO
Broken: C-C in C=C(C)C(O)C=CC(=O)F 296.6, S-H in hydrogen sulfide (S) 380.5
Formed: C-S in C=C(C)S 353.2, C-H in O=C(F)C=CCO 296.2
ΔH = 677.1 - 649.4 = 27.7 kJ/mol

C=CC(O)C=CC(=O)C(F)(F)F + water (O) -> C=CC(O)C=CC(=O)O + fluoroform (FC(F)F)
Broken: C-C in C=CC(O)C=CC(=O)C(F)(F)F 353.5, O-H in water (O) 496.4
Formed: C-O in C=CC(O)C=CC(=O)O 455.6, C-H in fluoroform (FC(F)F) 446.1
ΔH = 849.9 - 901.7 = -51.8 kJ/mol